Electron affinities of radicals (calculated, isolated molecules, 298.15 K, machine-learned potential, ±2 kJ/mol):

radical	anion	electron affinity (kJ/mol)
CC#CC([NH])(C#N)CCCO	CC#CC([NH-])(C#N)CCCO	250.8
CC#CC(N)(C#N)CCC[O]	CC#CC(N)(C#N)CCC[O-]	259.3
Clc1ccc(C2=N[N]CC2)cc1	Clc1ccc(C2=N[N-]CC2)cc1	170.9